Torsional energies, computed (isolated molecules, the rest relaxed at each angle, atoms numbered as in the SMILES, hydrogens last, from a machine-learned potential, ±0.004 eV)

C=C/C(C)=N/O:

| C1-C2-C3-C4 angle (degrees) | relative energy (eV) |
| --- | --- |
| -150 | 0.122 |
| -120 | 0.172 |
| -90 | 0.269 |
| -60 | 0.219 |
| -30 | 0.060 |
| 0 | 0.000 |
| 30 | 0.060 |
| 60 | 0.219 |
| 90 | 0.269 |
| 120 | 0.172 |
| 150 | 0.122 |
| 180 | 0.129 |

O=C=CCc1ccc(F)cc1:

| C2-C3-C4-C5 angle (degrees) | relative energy (eV) |
| --- | --- |
| -150 | 0.039 |
| -120 | 0.003 |
| -90 | 0.034 |
| -60 | 0.071 |
| -30 | 0.027 |
| 0 | 0.000 |
| 30 | 0.027 |
| 60 | 0.071 |
| 90 | 0.034 |
| 120 | 0.003 |
| 150 | 0.039 |
| 180 | 0.090 |

O=C1OCC[C@@H]1S:

| C5-C6-S7-H13 angle (degrees) | relative energy (eV) |
| --- | --- |
| -150 | 0.008 |
| -120 | 0.071 |
| -90 | 0.090 |
| -60 | 0.078 |
| -30 | 0.101 |
| 0 | 0.129 |
| 30 | 0.111 |
| 60 | 0.086 |
| 90 | 0.114 |
| 120 | 0.144 |
| 150 | 0.099 |
| 180 | 0.019 |

C#Cc1ccc([C@@H]2CO2)s1:

| C5-C6-C7-C8 angle (degrees) | relative energy (eV) |
| --- | --- |
| -150 | 0.008 |
| -120 | 0.005 |
| -90 | 0.063 |
| -60 | 0.083 |
| -30 | 0.066 |
| 0 | 0.064 |
| 30 | 0.040 |
| 60 | 0.020 |
| 90 | 0.047 |
| 120 | 0.084 |
| 150 | 0.069 |
| 180 | 0.034 |

C[SiH2][C@@H]1CO1:

| C1-Si2-C3-C4 angle (degrees) | relative energy (eV) |
| --- | --- |
| -150 | 0.093 |
| -120 | 0.037 |
| -90 | 0.027 |
| -60 | 0.079 |
| -30 | 0.090 |
| 0 | 0.019 |
| 30 | 0.003 |
| 60 | 0.045 |
| 90 | 0.063 |
| 120 | 0.009 |
| 150 | 0.011 |
| 180 | 0.072 |